Isomers (computed, gas phase, 298.15 K)

C8H13ClS (±0.02 eV)

isomer                      ΔH relative to the lowest isomer listed (eV)
C=C[C@@H](Cl)C[C@H](C=C)SC  0.004
C=C[C@@H](CC)S/C=C\CCl      0.007
C=C[C@@H](S/C=C\Cl)C(C)C    0.000

C6H10O2Si (±0.018 eV)

isomer                          ΔH relative to the lowest isomer listed (eV)
C=C/C=C(\[SiH3])C(=O)OC         0.545
C=CC(=O)CCC(=O)[SiH3]           0.824
C=C(C=O)CO/C=C/[SiH3]           1.421
CC(=O)O[C@@H]1C=C([SiH3])C1     0.915
O=C[C@@H]1CC[C@@H]([SiH3])C1=O  0.000
C#CC[SiH2]OC[C@@H]1CO1          1.596

C19H30N2O (±0.014 eV)

isomer                                         ΔH relative to the lowest isomer listed (eV)
COc1ncc([C@@H](C)[C@]23CCCCC[C@@H]2CCCCC3)cn1  0.149
COc1ncc([C@@H](C)[C@]23CCCCC[C@H]2CCCCC3)cn1   0.000

C12H17N3O3S2 (±0.013 eV)

isomer                                              ΔH relative to the lowest isomer listed (eV)
C=C([C@@H]1Cc2c(N)nsc21)[C@H](C)S(=O)(=O)CNC(C)=O   0.000
C=C([C@@H](C)S(=O)(=O)CNC(C)=O)[C@@H]1Cc2c(N)nsc21  0.160

C10H19NOSi (±0.01 eV)

isomer                              ΔH relative to the lowest isomer listed (eV)
C=C[C@@H](N/C=C\[Si](C)(C)C)C(C)=O  0.130
C=C[C@@H](N/C=C/[Si](C)(C)C)C(C)=O  0.000

C13H22O4S (±0.03 eV)

isomer                                                ΔH relative to the lowest isomer listed (eV)
C=C[C@@H]1CC[C@@H](S[C@@H](O)C=O)[C@H](OCC)[C@@H]1OC  2.100
COC(=O)[C@@H]1CCC[C@@H]2CCC[C@]2(S(C)(=O)=O)C1        0.151
CCS(=O)(=O)[C@@H]1C[C@@H]2CCC[C@H]2C[C@H]1C(=O)OC     0.000

C7H11BO5 (±0.01 eV)

isomer                             ΔH relative to the lowest isomer listed (eV)
C=C[C@@H](OC(=O)C[C@@H]1CO1)B(O)O  0.000
C=C[C@@H](OC(=O)C[C@H]1CO1)B(O)O   0.023

C8H9ClO (±0.02 eV)

isomer           ΔH relative to the lowest isomer listed (eV)
COCc1ccc(Cl)cc1  0.295
CCOc1cccc(Cl)c1  0.000
Cc1cccc(OCCl)c1  0.002
COCc1cccc(Cl)c1  0.291